## Vibrations (computed, isolated molecules, harmonic)

### NN(c1cnncc1/C=N/C1CCCCC1)C(F)(F)B(O)O, C12H18BF2N5O2

Harmonic vibrations (cm^-1): 23, 33, 34, 52, 56, 66, 76, 104, 120, 155, 172, 198, 228, 234, 246, 276, 302, 313, 315, 325, 342, 367, 385, 429, 439, 454, 474, 499, 514, 525, 538, 571, 580, 593, 601, 644, 680, 684, 731, 789, 801, 813, 861, 867, 897, 904, 921, 929, 937, 941, 968, 988, 994, 1004, 1015, 1032, 1040, 1052, 1068, 1095, 1110, 1116, 1122, 1156, 1174, 1183, 1201, 1211, 1229, 1273, 1290, 1296, 1307, 1320, 1335, 1340, 1341, 1372, 1372, 1378, 1380, 1388, 1388, 1415, 1418, 1474, 1488, 1492, 1494, 1498, 1505, 1513, 1601, 1619, 1684, 1693, 2936, 3017, 3019, 3026, 3032, 3036, 3041, 3077, 3078, 3080, 3085, 3091, 3206, 3208, 3474, 3582, 3870, 3877
Zero-point energy: 200.4 kcal/mol
Entropy at 298.15 K (vibrations below 60 cm^-1 counted as 60): 627.9 J/(mol K)
Rotational constants (GHz): 0.441, 0.173, 0.145

### NN(c1cnncc1/C=N\C1CCCCC1)C(F)(F)B(O)O, C12H18BF2N5O2

Harmonic vibrations (cm^-1): 20, 38, 52, 54, 64, 76, 83, 113, 121, 141, 156, 204, 213, 231, 246, 287, 298, 322, 330, 335, 362, 377, 391, 403, 440, 445, 465, 510, 533, 536, 549, 575, 581, 601, 615, 620, 683, 707, 728, 797, 800, 808, 856, 862, 893, 908, 915, 918, 929, 935, 947, 963, 973, 981, 1028, 1041, 1051, 1052, 1070, 1081, 1094, 1119, 1123, 1160, 1177, 1182, 1213, 1222, 1250, 1275, 1290, 1294, 1306, 1326, 1338, 1340, 1350, 1373, 1381, 1384, 1387, 1390, 1401, 1410, 1442, 1484, 1491, 1493, 1493, 1499, 1501, 1511, 1589, 1610, 1687, 1692, 3003, 3017, 3022, 3026, 3030, 3035, 3072, 3074, 3076, 3080, 3087, 3112, 3180, 3182, 3469, 3576, 3843, 3855
Zero-point energy: 200.6 kcal/mol
Entropy at 298.15 K (vibrations below 60 cm^-1 counted as 60): 623.1 J/(mol K)
Rotational constants (GHz): 0.354, 0.253, 0.203

### CS[C@@H]1CCC[C@@H]1S(=O)(=O)N[C@H]1COCN1, C9H18N2O3S2

Harmonic vibrations (cm^-1): 16, 26, 47, 55, 77, 126, 143, 158, 178, 182, 206, 230, 269, 285, 302, 326, 349, 386, 432, 468, 488, 530, 583, 614, 649, 693, 726, 735, 741, 802, 841, 873, 901, 916, 923, 938, 962, 966, 976, 986, 994, 1012, 1029, 1032, 1051, 1086, 1105, 1116, 1133, 1160, 1176, 1184, 1208, 1237, 1242, 1256, 1287, 1292, 1305, 1316, 1326, 1329, 1345, 1350, 1356, 1361, 1362, 1381, 1414, 1436, 1470, 1474, 1486, 1495, 1499, 1508, 1511, 1543, 3012, 3016, 3037, 3043, 3048, 3050, 3063, 3076, 3111, 3120, 3130, 3134, 3138, 3139, 3149, 3164, 3502, 3563
Zero-point energy: 179.4 kcal/mol
Entropy at 298.15 K (vibrations below 60 cm^-1 counted as 60): 545.9 J/(mol K)
Rotational constants (GHz): 0.604, 0.316, 0.299